Bonds broken and formed, computed (gas phase, 298.15 K, bond dissociation enthalpies in kJ/mol, machine-learned potential, ±2 kJ/mol)

CC(C)CS(=O)(=O)NCBr + hydrogen chloride, Cl → ClCBr + CC(C)CS(N)(=O)=O
Broken: C-N in CC(C)CS(=O)(=O)NCBr 372.4, Cl-H in hydrogen chloride, Cl 431.1
Formed: C-Cl in ClCBr 332.8, N-H in CC(C)CS(N)(=O)=O 443.1
ΔH = 803.5 - 775.9 = 27.6 kJ/mol